Calculated conformers (isolated molecules, atoms numbered as in the SMILES, hydrogens last, ±0.1 kcal/mol)

C[C@](N)(C#N)C=O

| conformer | shape | energy above the lowest (kcal/mol) |
| --- | --- | --- |
| 1 | C1-C2-N3-H11 157°; C1-C2-C6-O7 -131° | 0.00 |
| 2 | C1-C2-N3-H11 -54°; C1-C2-C6-O7 13° | 1.06 |

13
C[C@](N)(C#N)C=O conformer 1, 0.00 kcal/mol
C -0.67 -0.06 1.24
C 0.11 0.07 -0.07
N 1.49 -0.32 0.11
C -0.06 1.44 -0.60
N -0.18 2.52 -1.00
C -0.53 -0.85 -1.11
O 0.10 -1.61 -1.79
H -1.72 0.21 1.11
H -0.59 -1.08 1.60
H -0.24 0.60 1.99
H 1.89 -0.59 -0.77
H 2.03 0.43 0.51
H -1.63 -0.76 -1.21

13
C[C@](N)(C#N)C=O conformer 2, 1.06 kcal/mol
C 1.37 0.16 -0.23
C -0.10 -0.06 0.06
N -0.57 0.90 1.06
C -0.35 -1.46 0.47
N -0.58 -2.54 0.79
C -0.95 0.20 -1.19
O -0.49 0.30 -2.30
H 1.96 -0.04 0.66
H 1.70 -0.50 -1.03
H 1.52 1.19 -0.54
H 0.02 0.86 1.88
H -1.51 0.68 1.36
H -2.03 0.30 -0.99

C=C[C@H](C)Oc1ncc2ccccc2c1F

| conformer | shape | energy above the lowest (kcal/mol) |
| --- | --- | --- |
| 1 | C1-C2-C3-C4 -126°; C2-C3-O5-C6 -77°; C3-O5-C6-N7 -16° | 0.00 |
| 2 | C1-C2-C3-C4 121°; C2-C3-O5-C6 -156°; C3-O5-C6-N7 0° | 0.12 |
| 3 | C1-C2-C3-C4 -114°; C2-C3-O5-C6 -158°; C3-O5-C6-N7 2° | 0.39 |
| 4 | C1-C2-C3-C4 -10°; C2-C3-O5-C6 -154°; C3-O5-C6-N7 3° | 0.74 |
| 5 | C1-C2-C3-C4 -6°; C2-C3-O5-C6 -79°; C3-O5-C6-N7 -1° | 0.76 |

CO[C@H]1CCC[C@H]1C(F)F

| conformer | shape | energy above the lowest (kcal/mol) |
| --- | --- | --- |
| 1 | C1-O2-C3-C4 82°; C6-C7-C8-F9 -180° | 0.00 |
| 2 | C1-O2-C3-C4 68°; C6-C7-C8-F9 -65° | 1.37 |
| 3 | C1-O2-C3-C4 69°; C6-C7-C8-F9 49° | 1.75 |
| 4 | C1-O2-C3-C4 149°; C6-C7-C8-F9 56° | 3.84 |

N#Cc1cccc(/C=C/c2ccc(N)cc2)c1

| conformer | shape | energy above the lowest (kcal/mol) |
| --- | --- | --- |
| 1 | C6-C7-C8-C9 -178°; C8-C9-C10-C11 -180°; C12-C13-N14-H25 -26° | 0.00 |
| 2 | C6-C7-C8-C9 -11°; C8-C9-C10-C11 -5°; C12-C13-N14-H25 27° | 0.02 |

N#Cc1cccc(/C=C\c2ccc(N)cc2)c1

| conformer | shape | energy above the lowest (kcal/mol) |
| --- | --- | --- |
| 1 | C6-C7-C8-C9 -145°; C8-C9-C10-C11 40°; C12-C13-N14-H25 -158° | 0.00 |
| 2 | C6-C7-C8-C9 -39°; C8-C9-C10-C11 -38°; C12-C13-N14-H25 -157° | 0.21 |
| 3 | C6-C7-C8-C9 -146°; C8-C9-C10-C11 -144°; C12-C13-N14-H25 -26° | 0.30 |

CC(=O)C[C@H]1C[C@H]1/C=C/C=O

| conformer | shape | energy above the lowest (kcal/mol) |
| --- | --- | --- |
| 1 | C1-C2-C4-C5 173°; C2-C4-C5-C6 -145°; C6-C7-C8-C9 -2°; C8-C9-C10-O11 -178° | 0.00 |
| 2 | C1-C2-C4-C5 -172°; C2-C4-C5-C6 -148°; C6-C7-C8-C9 -4°; C8-C9-C10-O11 -178° | 0.02 |
| 3 | C1-C2-C4-C5 -174°; C2-C4-C5-C6 94°; C6-C7-C8-C9 -149°; C8-C9-C10-O11 180° | 0.43 |
| 4 | C1-C2-C4-C5 -175°; C2-C4-C5-C6 86°; C6-C7-C8-C9 -3°; C8-C9-C10-O11 -177° | 1.18 |
| 5 | C1-C2-C4-C5 -93°; C2-C4-C5-C6 -155°; C6-C7-C8-C9 -19°; C8-C9-C10-O11 180° | 1.86 |